Bond lengths and angles, computed (gas phase, atoms numbered as in the SMILES, hydrogens last)

C#CN1CCN([N+](=O)[O-])CC1:

bond: length (Å)
C1#C2: 1.206
C2-N3: 1.352
N3-C4: 1.462
C4-C5: 1.514
C5-N6: 1.461
N6-N7: 1.394
N7=O8: 1.219
N7-O9: 1.219
N6-C10: 1.461
C10-C11: 1.514
C11-N3: 1.462
C1-H12: 1.060
C4-H13: 1.087
C4-H14: 1.097
C5-H15: 1.094
C5-H16: 1.084
C10-H17: 1.094
C10-H18: 1.084
C11-H19: 1.097
C11-H20: 1.087

angle: value (degrees)
C1-C2-N3: 179.2
C2-N3-C4: 114.4
C2-N3-C11: 114.4
C4-N3-C11: 111.3
N3-C4-C5: 109.8
C4-C5-N6: 108.6
C5-N6-N7: 113.8
C5-N6-C10: 114.8
N7-N6-C10: 113.8
N6-N7-O8: 117.0
N6-N7-O9: 117.0
O8-N7-O9: 125.9
N6-C10-C11: 108.6
C10-C11-N3: 109.8

F[C@H]1CO[C@](S)(OCc2ccccc2)C1:

bond: length (Å)
F1-C2: 1.389
C2-C3: 1.531
C3-O4: 1.435
O4-C5: 1.401
C5-S6: 1.826
C5-O7: 1.400
O7-C8: 1.434
C8-C9: 1.503
C9:C10: 1.395
C10:C11: 1.389
C11:C12: 1.392
C12:C13: 1.390
C13:C14: 1.392
C5-C15: 1.517
C15-C2: 1.522
C14:C9: 1.391
C2-H16: 1.087
C3-H17: 1.087
C3-H18: 1.089
S6-H19: 1.338
C8-H20: 1.090
C8-H21: 1.089
C10-H22: 1.083
C11-H23: 1.081
C12-H24: 1.081
C13-H25: 1.081
C14-H26: 1.082
C15-H27: 1.087
C15-H28: 1.085

angle: value (degrees)
F1-C2-C3: 110.6
F1-C2-C15: 110.7
C3-C2-C15: 104.1
C2-C3-O4: 106.7
C3-O4-C5: 107.8
O4-C5-S6: 103.9
O4-C5-O7: 113.0
O4-C5-C15: 105.2
S6-C5-O7: 112.8
S6-C5-C15: 115.9
O7-C5-C15: 106.1
C5-O7-C8: 115.7
O7-C8-C9: 111.5
C8-C9-C10: 119.8

CC(=O)[C@](C)(c1cncs1)[C@H]1NC[C@](N)(OCC(N)=O)[C@H](N)O1:

bond: length (Å)
C1-C2: 1.509
C2=O3: 1.208
C2-C4: 1.545
C4-C5: 1.538
C4-C6: 1.509
C6:C7: 1.369
C7:N8: 1.373
N8:C9: 1.301
C9:S10: 1.716
C4-C11: 1.538
C11-N12: 1.437
N12-C13: 1.456
C13-C14: 1.530
C14-N15: 1.440
C14-O16: 1.422
O16-C17: 1.421
C17-C18: 1.515
C18-N19: 1.350
C18=O20: 1.215
C14-C21: 1.540
C21-N22: 1.440
C21-O23: 1.420
S10:C6: 1.725
O23-C11: 1.431
C1-H24: 1.090
C1-H25: 1.089
C1-H26: 1.085
C5-H27: 1.087
C5-H28: 1.090
C5-H29: 1.089
C7-H30: 1.077
C9-H31: 1.079
C11-H32: 1.090
N12-H33: 1.014
C13-H34: 1.090
C13-H35: 1.090
N15-H36: 1.011
N15-H37: 1.012
C17-H38: 1.089
C17-H39: 1.092
N19-H40: 1.003
N19-H41: 1.002
C21-H42: 1.093
N22-H43: 1.009
N22-H44: 1.011

angle: value (degrees)
C1-C2-O3: 120.9
C1-C2-C4: 117.9
O3-C2-C4: 121.1
C2-C4-C5: 105.5
C2-C4-C6: 111.2
C2-C4-C11: 109.8
C5-C4-C6: 111.1
C5-C4-C11: 109.5
C6-C4-C11: 109.7
C4-C6-C7: 129.6
C4-C6-S10: 121.9
C7-C6-S10: 108.3
C6-C7-N8: 116.6
C7-N8-C9: 109.9

CC(=O)[C@](C)(c1cncs1)[C@H]1NC[C@@](N)(OCC(N)=O)[C@H](N)O1:

bond: length (Å)
C1-C2: 1.507
C2=O3: 1.211
C2-C4: 1.537
C4-C5: 1.538
C4-C6: 1.511
C6:C7: 1.370
C7:N8: 1.372
N8:C9: 1.307
C9:S10: 1.711
C4-C11: 1.547
C11-N12: 1.438
N12-C13: 1.461
C13-C14: 1.527
C14-N15: 1.436
C14-O16: 1.440
O16-C17: 1.401
C17-C18: 1.521
C18-N19: 1.354
C18=O20: 1.218
C14-C21: 1.544
C21-N22: 1.447
C21-O23: 1.418
S10:C6: 1.724
O23-C11: 1.425
C1-H24: 1.090
C1-H25: 1.085
C1-H26: 1.087
C5-H27: 1.089
C5-H28: 1.086
C5-H29: 1.088
C7-H30: 1.077
C9-H31: 1.079
C11-H32: 1.093
N12-H33: 1.015
C13-H34: 1.090
C13-H35: 1.089
N15-H36: 1.013
N15-H37: 1.016
C17-H38: 1.091
C17-H39: 1.088
N19-H40: 1.008
N19-H41: 1.003
C21-H42: 1.090
N22-H43: 1.012
N22-H44: 1.010

angle: value (degrees)
C1-C2-O3: 120.8
C1-C2-C4: 118.1
O3-C2-C4: 121.1
C2-C4-C5: 108.2
C2-C4-C6: 112.4
C2-C4-C11: 108.0
C5-C4-C6: 109.4
C5-C4-C11: 109.0
C6-C4-C11: 109.8
C4-C6-C7: 125.8
C4-C6-S10: 125.5
C7-C6-S10: 108.1
C6-C7-N8: 117.0
C7-N8-C9: 109.3

CC(=O)[C@](C)(c1cncs1)[C@H]1NC[C@@](N)(OCC(N)=O)[C@@H](N)O1:

bond: length (Å)
C1-C2: 1.509
C2=O3: 1.209
C2-C4: 1.538
C4-C5: 1.539
C4-C6: 1.512
C6:C7: 1.371
C7:N8: 1.371
N8:C9: 1.305
C9:S10: 1.710
C4-C11: 1.539
C11-N12: 1.436
N12-C13: 1.453
C13-C14: 1.530
C14-N15: 1.435
C14-O16: 1.421
O16-C17: 1.417
C17-C18: 1.518
C18-N19: 1.350
C18=O20: 1.217
C14-C21: 1.537
C21-N22: 1.422
C21-O23: 1.429
S10:C6: 1.725
O23-C11: 1.420
C1-H24: 1.085
C1-H25: 1.090
C1-H26: 1.088
C5-H27: 1.086
C5-H28: 1.088
C5-H29: 1.090
C7-H30: 1.078
C9-H31: 1.080
C11-H32: 1.098
N12-H33: 1.015
C13-H34: 1.089
C13-H35: 1.094
N15-H36: 1.009
N15-H37: 1.012
C17-H38: 1.088
C17-H39: 1.091
N19-H40: 1.003
N19-H41: 1.004
C21-H42: 1.098
N22-H43: 1.011
N22-H44: 1.010

angle: value (degrees)
C1-C2-O3: 120.3
C1-C2-C4: 118.5
O3-C2-C4: 121.2
C2-C4-C5: 106.7
C2-C4-C6: 112.6
C2-C4-C11: 108.3
C5-C4-C6: 109.6
C5-C4-C11: 109.6
C6-C4-C11: 110.0
C4-C6-C7: 125.7
C4-C6-S10: 125.9
C7-C6-S10: 108.3
C6-C7-N8: 116.8
C7-N8-C9: 109.3